**Computed conformers (gas phase, atoms numbered as in the SMILES, hydrogens last, ±0.004 eV)**

C[Si](C)(C)/C=C\Cc1ccc(C#N)cc1:

conformer,shape,relative energy (eV)
1,C1-Si2-C5-C6 179°; C5-C6-C7-C8 -119°; C6-C7-C8-C9 50°,0.000
2,C1-Si2-C5-C6 177°; C5-C6-C7-C8 -115°; C6-C7-C8-C9 -143°,0.002
3,C1-Si2-C5-C6 -180°; C5-C6-C7-C8 121°; C6-C7-C8-C9 -61°,0.003

C[Si](C)(C)C/C=C/C1CC1:

conformer,shape,relative energy (eV)
1,C1-Si2-C5-C6 -173°; Si2-C5-C6-C7 -101°; C6-C7-C8-C9 146°,0.000
2,C1-Si2-C5-C6 64°; Si2-C5-C6-C7 -106°; C6-C7-C8-C9 146°,0.000
3,C1-Si2-C5-C6 -52°; Si2-C5-C6-C7 -100°; C6-C7-C8-C9 -93°,0.035
4,C1-Si2-C5-C6 62°; Si2-C5-C6-C7 0°; C6-C7-C8-C9 -36°,0.189

C[Si](C)(C)C/C=C\C1CC1:

conformer,shape,relative energy (eV)
1,C1-Si2-C5-C6 -64°; Si2-C5-C6-C7 93°; C6-C7-C8-C9 -142°,0.000
2,C1-Si2-C5-C6 175°; Si2-C5-C6-C7 98°; C6-C7-C8-C9 133°,0.071

C[Si](C)(C)C/C=C/CN:

conformer,shape,relative energy (eV)
1,C1-Si2-C5-C6 -56°; Si2-C5-C6-C7 -104°; C6-C7-C8-N9 123°; C7-C8-N9-H25 177°,0.000
2,C1-Si2-C5-C6 66°; Si2-C5-C6-C7 -102°; C6-C7-C8-N9 -120°; C7-C8-N9-H25 -177°,0.001
3,C1-Si2-C5-C6 176°; Si2-C5-C6-C7 103°; C6-C7-C8-N9 -117°; C7-C8-N9-H25 -64°,0.003
4,C1-Si2-C5-C6 64°; Si2-C5-C6-C7 -105°; C6-C7-C8-N9 0°; C7-C8-N9-H25 57°,0.013
5,C1-Si2-C5-C6 -176°; Si2-C5-C6-C7 -104°; C6-C7-C8-N9 6°; C7-C8-N9-H25 66°,0.021

C[Si](C)(C)C/C=C/S:

conformer,shape,relative energy (eV)
1,C1-Si2-C5-C6 -176°; Si2-C5-C6-C7 -101°; C6-C7-S8-H22 139°,0.000
2,C1-Si2-C5-C6 -65°; Si2-C5-C6-C7 107°; C6-C7-S8-H22 139°,0.011
3,C1-Si2-C5-C6 63°; Si2-C5-C6-C7 -104°; C6-C7-S8-H22 -1°,0.015
4,C1-Si2-C5-C6 62°; Si2-C5-C6-C7 0°; C6-C7-S8-H22 0°,0.120
5,C1-Si2-C5-C6 -62°; Si2-C5-C6-C7 1°; C6-C7-S8-H22 179°,0.134

C[Si](C)(C)C/C=C/c1ccc(N)cc1:

conformer,shape,relative energy (eV)
1,C1-Si2-C5-C6 -57°; Si2-C5-C6-C7 -101°; C6-C7-C8-C9 -8°; C10-C11-N12-H30 -27°,0.000
2,C1-Si2-C5-C6 174°; Si2-C5-C6-C7 102°; C6-C7-C8-C9 -8°; C10-C11-N12-H30 156°,0.001
3,C1-Si2-C5-C6 -173°; Si2-C5-C6-C7 -100°; C6-C7-C8-C9 12°; C10-C11-N12-H30 -27°,0.002
4,C1-Si2-C5-C6 -65°; Si2-C5-C6-C7 4°; C6-C7-C8-C9 2°; C10-C11-N12-H30 -27°,0.118